Isomers (computed, isolated molecules, 298.15 K)

C4H4ClNO3 (±0.008 eV)

isomer,ΔH relative to the lowest isomer listed (eV)
O=C(O)[C@H]1NC(=O)[C@@H]1Cl,0.000
O=C1N[C@@H](C(=O)O)[C@H]1Cl,0.012

C7H10O5S (±0.01 eV)

isomer,ΔH relative to the lowest isomer listed (eV)
CC(=O)[C@@H]1C[C@H](S(C)(=O)=O)C(=O)O1,0.000
CC(=O)[C@@H]1C[C@@H](S(C)(=O)=O)C(=O)O1,0.026

C15H26O3S2 (±0.013 eV)

isomer,ΔH relative to the lowest isomer listed (eV)
CS(=O)(=O)[C@@]12CCCCC[C@@]13CCSC[C@H]3CCCO2,0.000
CS(=O)(=O)[C@@]12CCCCC[C@@]13CCSC[C@@H]3CCCO2,0.051
CS(=O)(=O)[C@@]12CCCCC[C@]13CCSC[C@@H]3CCCO2,0.240
CS(=O)(=O)[C@@]12CCCCC[C@]13CCSC[C@H]3CCCO2,0.688

C12H14OS (±0.03 eV)

isomer,ΔH relative to the lowest isomer listed (eV)
CSCC(=O)/C=C/c1ccc(C)cc1,0.000
CS/C=C\[C@@H](C=O)c1ccc(C)cc1,0.423
OCC/C=C/C=C/C=C/c1cccs1,1.127

C11H18O2 (±0.01 eV)

isomer,ΔH relative to the lowest isomer listed (eV)
C=C[C@@H](C[C@H](C=C)C(C)C)C(=O)O,0.000
C=C[C@H](C[C@H](C=C)C(=O)O)C(C)C,0.009

C6H15NO3S (±0.009 eV)

isomer,ΔH relative to the lowest isomer listed (eV)
CO[C@@](O)(C[S@@](C)=O)N(C)C,0.000
CO[C@@](O)(C[S@](C)=O)N(C)C,0.007